Conformers, computed (gas phase, atoms numbered as in the SMILES, hydrogens last, ±0.4 kJ/mol):

**CS[C@@H]1CCC[C@@H](C(C)=O)C1**

{"conformer": "1", "shape": "C1-S2-C3-C4 -165°; C6-C7-C8-C9 -152°; S2 on C3 axial; C8 on C7 equatorial", "relative_energy_kj_per_mol": 0.00}
{"conformer": "2", "shape": "C1-S2-C3-C4 -174°; C6-C7-C8-C9 36°; S2 on C3 axial; C8 on C7 equatorial", "relative_energy_kj_per_mol": 4.39}
{"conformer": "3", "shape": "C1-S2-C3-C4 -164°; C6-C7-C8-C9 -70°", "relative_energy_kj_per_mol": 17.56}
{"conformer": "4", "shape": "C1-S2-C3-C4 -165°; C6-C7-C8-C9 -150°", "relative_energy_kj_per_mol": 17.70}
{"conformer": "5", "shape": "C1-S2-C3-C4 -166°; C6-C7-C8-C9 -68°", "relative_energy_kj_per_mol": 18.37}

**CS[C@@H]1CCC[C@H](C(C)=O)C1**

{"conformer": "1", "shape": "C1-S2-C3-C4 -170°; C6-C7-C8-C9 64°; S2 on C3 equatorial; C8 on C7 equatorial", "relative_energy_kj_per_mol": 0.00}
{"conformer": "2", "shape": "C1-S2-C3-C4 -67°; C6-C7-C8-C9 85°; S2 on C3 equatorial; C8 on C7 equatorial", "relative_energy_kj_per_mol": 0.09}
{"conformer": "3", "shape": "C1-S2-C3-C4 -69°; C6-C7-C8-C9 170°; S2 on C3 equatorial; C8 on C7 equatorial", "relative_energy_kj_per_mol": 0.11}
{"conformer": "4", "shape": "C1-S2-C3-C4 -167°; C6-C7-C8-C9 167°; S2 on C3 equatorial; C8 on C7 equatorial", "relative_energy_kj_per_mol": 0.14}
{"conformer": "5", "shape": "C1-S2-C3-C4 61°; C6-C7-C8-C9 155°; S2 on C3 equatorial; C8 on C7 equatorial", "relative_energy_kj_per_mol": 0.63}

**CS[C@@H]1CCC[C@@H](C(C)C)C1**

{"conformer": "1", "shape": "C1-S2-C3-C4 -166°; C6-C7-C8-C9 68°; S2 on C3 axial; C8 on C7 equatorial", "relative_energy_kj_per_mol": 0.00}
{"conformer": "2", "shape": "C1-S2-C3-C4 -72°; C6-C7-C8-C9 68°; S2 on C3 axial; C8 on C7 equatorial", "relative_energy_kj_per_mol": 0.08}
{"conformer": "3", "shape": "C1-S2-C3-C4 -166°; C6-C7-C8-C9 -66°; S2 on C3 axial; C8 on C7 equatorial", "relative_energy_kj_per_mol": 0.53}
{"conformer": "4", "shape": "C1-S2-C3-C4 -167°; C6-C7-C8-C9 179°; S2 on C3 equatorial; C8 on C7 axial", "relative_energy_kj_per_mol": 1.84}
{"conformer": "5", "shape": "C1-S2-C3-C4 -168°; C6-C7-C8-C9 78°; S2 on C3 equatorial; C8 on C7 axial", "relative_energy_kj_per_mol": 16.13}

**CS[C@@H]1CCC[C@H](C(C)C)C1**

{"conformer": "1", "shape": "C1-S2-C3-C4 -168°; C6-C7-C8-C9 168°; S2 on C3 equatorial; C8 on C7 equatorial", "relative_energy_kj_per_mol": 0.00}
{"conformer": "2", "shape": "C1-S2-C3-C4 -67°; C6-C7-C8-C9 167°; S2 on C3 equatorial; C8 on C7 equatorial", "relative_energy_kj_per_mol": 0.00}
{"conformer": "3", "shape": "C1-S2-C3-C4 -69°; C6-C7-C8-C9 56°; S2 on C3 equatorial; C8 on C7 equatorial", "relative_energy_kj_per_mol": 0.06}
{"conformer": "4", "shape": "C1-S2-C3-C4 -166°; C6-C7-C8-C9 -59°; S2 on C3 equatorial; C8 on C7 equatorial", "relative_energy_kj_per_mol": 0.17}
{"conformer": "5", "shape": "C1-S2-C3-C4 66°; C6-C7-C8-C9 -58°; S2 on C3 equatorial; C8 on C7 equatorial", "relative_energy_kj_per_mol": 2.23}

**CS[C@@H]1CCC[C@@H](C)C1**

{"conformer": "1", "shape": "C1-S2-C3-C4 -72°; S2 on C3 axial; C8 on C7 equatorial", "relative_energy_kj_per_mol": 0.00}
{"conformer": "2", "shape": "C1-S2-C3-C4 -165°; S2 on C3 axial; C8 on C7 equatorial", "relative_energy_kj_per_mol": 0.46}
{"conformer": "3", "shape": "C1-S2-C3-C4 -70°; S2 on C3 equatorial; C8 on C7 axial", "relative_energy_kj_per_mol": 4.15}
{"conformer": "4", "shape": "C1-S2-C3-C4 -167°; S2 on C3 equatorial; C8 on C7 axial", "relative_energy_kj_per_mol": 4.44}
{"conformer": "5", "shape": "C1-S2-C3-C4 92°; S2 on C3 axial; C8 on C7 equatorial", "relative_energy_kj_per_mol": 17.89}

**CS[C@@H]1CCC[C@@H](C=O)C1**

{"conformer": "1", "shape": "C1-S2-C3-C4 -167°; C6-C7-C8-O9 133°; S2 on C3 equatorial; C8 on C7 axial", "relative_energy_kj_per_mol": 0.00}
{"conformer": "2", "shape": "C1-S2-C3-C4 -167°; C6-C7-C8-O9 -7°; S2 on C3 equatorial; C8 on C7 axial", "relative_energy_kj_per_mol": 1.83}
{"conformer": "3", "shape": "C1-S2-C3-C4 -73°; C6-C7-C8-O9 130°; S2 on C3 equatorial; C8 on C7 axial", "relative_energy_kj_per_mol": 1.84}
{"conformer": "4", "shape": "C1-S2-C3-C4 -165°; C6-C7-C8-O9 6°", "relative_energy_kj_per_mol": 20.54}
{"conformer": "5", "shape": "C1-S2-C3-C4 -165°; C6-C7-C8-O9 123°", "relative_energy_kj_per_mol": 20.61}